# Electron affinities of radicals, computed (isolated molecules, 298.15 K, from a machine-learned potential, ±2 kJ/mol)

radical: anion | electron affinity (kJ/mol)
[O]B(O)CC#Cc1ccccc1: [O-]B(O)CC#Cc1ccccc1 | 315.8
[O]CC#CBr: [O-]CC#CBr | 220.9